# Reaction enthalpies from bond strengths, computed (isolated molecules, 298.15 K, bond dissociation enthalpies in kJ/mol, ±3 kJ/mol)

CC(=O)c1ncc(C(O)c2ccc3ncsc3c2)[nH]1 + ClCl → O=C(CCl)c1ncc(C(O)c2ccc3ncsc3c2)[nH]1 + Cl
Broken: C-H in CC(=O)c1ncc(C(O)c2ccc3ncsc3c2)[nH]1 400, Cl-Cl in ClCl 242
Formed: C-Cl in O=C(CCl)c1ncc(C(O)c2ccc3ncsc3c2)[nH]1 311, H-Cl in Cl 431
ΔH = 642 - 742 = -100 kJ/mol